# Acidities (calculated, isolated molecules, 298.15 K, from a machine-learned potential, ±2 kJ/mol)

## CC(=O)c1cccc2ccc(F)cc12

{"ion_formed": "[CH2-]C(=O)c1cccc2ccc(F)cc12", "atom": "C", "deprotonation_enthalpy_kj_per_mol": 1493.1}

## CS(=O)(=O)c1c[nH]c(S(C)(=O)=O)n1

{"ion_formed": "CS(=O)(=O)c1c[n-]c(S(C)(=O)=O)n1", "atom": "N", "deprotonation_enthalpy_kj_per_mol": 1327.6}
{"ion_formed": "[CH2-]S(=O)(=O)c1nc(S(C)(=O)=O)c[nH]1", "atom": "C", "deprotonation_enthalpy_kj_per_mol": 1458.5}
{"ion_formed": "[CH2-]S(=O)(=O)c1c[nH]c(S(C)(=O)=O)n1", "atom": "C", "deprotonation_enthalpy_kj_per_mol": 1504.1}

## Oc1ccc(F)cn1

{"ion_formed": "[O-]c1ccc(F)cn1", "atom": "O", "deprotonation_enthalpy_kj_per_mol": 1446.3}

## CC=NCB(O)O

{"ion_formed": "CC=NCB([O-])O", "atom": "O", "deprotonation_enthalpy_kj_per_mol": 1513.1}

## CS(=O)(=O)CC(=O)c1cccc(C=O)c1

{"ion_formed": "CS(=O)(=O)[CH-]C(=O)c1cccc(C=O)c1", "atom": "C", "deprotonation_enthalpy_kj_per_mol": 1394.5}
{"ion_formed": "[CH2-]S(=O)(=O)CC(=O)c1cccc(C=O)c1", "atom": "C", "deprotonation_enthalpy_kj_per_mol": 1482.1}

## CS(=O)(=O)C(=O)C(=O)C(=O)O

{"ion_formed": "CS(=O)(=O)C(=O)C(=O)C(=O)[O-]", "atom": "O", "deprotonation_enthalpy_kj_per_mol": 1304.3}
{"ion_formed": "[CH2-]S(=O)(=O)C(=O)C(=O)C(=O)O", "atom": "C", "deprotonation_enthalpy_kj_per_mol": 1424.5}

## CNc1cn[nH]c1

{"ion_formed": "CNc1cn[n-]c1", "atom": "N", "deprotonation_enthalpy_kj_per_mol": 1492.3}

## CC(=O)OCN=CCBr

{"ion_formed": "[CH2-]C(=O)OCN=CCBr", "atom": "C", "deprotonation_enthalpy_kj_per_mol": 1510.6}